# Bond dissociation enthalpy by substituent, computed (isolated molecules, 298.15 K, from a machine-learned potential, ±2 kJ/mol)

substituent: molecule | product | bond dissociation enthalpy (kJ/mol)
- methyl: CC(N)NC(=O)c1ccccc1 | CC(N)[N]C(=O)c1ccccc1 + [H] | 441
- mercapto: NC(S)NC(=O)c1ccccc1 | NC(S)[N]C(=O)c1ccccc1 + [H] | 435
- formyl: NC(C=O)NC(=O)c1ccccc1 | NC(C=O)[N]C(=O)c1ccccc1 + [H] | 457
- H: NCNC(=O)c1ccccc1 | NC[N]C(=O)c1ccccc1 + [H] | 446
- tert-butyl: CC(C)(C)C(N)NC(=O)c1ccccc1 | CC(C)(C)C(N)[N]C(=O)c1ccccc1 + [H] | 434
- acetyl: CC(=O)C(N)NC(=O)c1ccccc1 | CC(=O)C(N)[N]C(=O)c1ccccc1 + [H] | 459
- methoxycarbonyl: COC(=O)C(N)NC(=O)c1ccccc1 | COC(=O)C(N)[N]C(=O)c1ccccc1 + [H] | 450
- cyclopropyl: NC(NC(=O)c1ccccc1)C1CC1 | NC([N]C(=O)c1ccccc1)C1CC1 + [H] | 443
- isopropyl: CC(C)C(N)NC(=O)c1ccccc1 | CC(C)C(N)[N]C(=O)c1ccccc1 + [H] | 440
- carbamoyl: NC(=O)C(N)NC(=O)c1ccccc1 | NC(=O)C(N)[N]C(=O)c1ccccc1 + [H] | 465
- methoxy: COC(N)NC(=O)c1ccccc1 | COC(N)[N]C(=O)c1ccccc1 + [H] | 450
- acetamido: CC(=O)NC(N)NC(=O)c1ccccc1 | CC(=O)NC(N)[N]C(=O)c1ccccc1 + [H] | 449

- formyl: COC(=O)CC(C)CC=O | COC(=O)[CH]C(C)CC=O + [H] | 394
- isopropyl: COC(=O)CC(C)CC(C)C | COC(=O)[CH]C(C)CC(C)C + [H] | 394
- methoxy: COCC(C)CC(=O)OC | COCC(C)[CH]C(=O)OC + [H] | 397
- acetoxy: COC(=O)CC(C)COC(C)=O | COC(=O)[CH]C(C)COC(C)=O + [H] | 395
- carboxy: COC(=O)CC(C)CC(=O)O | COC(=O)[CH]C(C)CC(=O)O + [H] | 396
- acetyl: COC(=O)CC(C)CC(C)=O | COC(=O)[CH]C(C)CC(C)=O + [H] | 399
- nitro: COC(=O)CC(C)C[N+](=O)[O-] | COC(=O)[CH]C(C)C[N+](=O)[O-] + [H] | 398
- dimethylamino: COC(=O)CC(C)CN(C)C | COC(=O)[CH]C(C)CN(C)C + [H] | 399
- amino: COC(=O)CC(C)CN | COC(=O)[CH]C(C)CN + [H] | 398
- H: COC(=O)CC(C)C | COC(=O)[CH]C(C)C + [H] | 395
- hydroxymethyl: COC(=O)CC(C)CCO | COC(=O)[CH]C(C)CCO + [H] | 389
- carbamoyl: COC(=O)CC(C)CC(N)=O | COC(=O)[CH]C(C)CC(N)=O + [H] | 399

- 4-methoxyphenyl: C=CS(=O)(=O)CCc1ccc(OC)cc1 | [CH2]S(=O)(=O)C=C + [CH2]c1ccc(OC)cc1 | 341
- methylthio: C=CS(=O)(=O)CCSC | [CH2]S(=O)(=O)C=C + [CH2]SC | 354
- trifluoromethyl: C=CS(=O)(=O)CCC(F)(F)F | [CH2]S(=O)(=O)C=C + [CH2]C(F)(F)F | 395
- carboxy: C=CS(=O)(=O)CCC(=O)O | [CH2]S(=O)(=O)C=C + [CH2]C(=O)O | 371
- formyl: C=CS(=O)(=O)CCC=O | [CH2]S(=O)(=O)C=C + [CH2]C=O | 360
- chloro: C=CS(=O)(=O)CCCl | [CH2]S(=O)(=O)C=C + [CH2]Cl | 376
- hydroxymethyl: C=CS(=O)(=O)CCCO | [CH2]S(=O)(=O)C=C + [CH2]CO | 396
- isopropyl: C=CS(=O)(=O)CCC(C)C | [CH2]S(=O)(=O)C=C + [CH2]C(C)C | 388
- acetamido: C=CS(=O)(=O)CCNC(C)=O | [CH2]S(=O)(=O)C=C + [CH2]NC(C)=O | 368
- carbamoyl: C=CS(=O)(=O)CCC(N)=O | [CH2]S(=O)(=O)C=C + [CH2]C(N)=O | 379
- carboxymethyl: C=CS(=O)(=O)CCCC(=O)O | [CH2]S(=O)(=O)C=C + [CH2]CC(=O)O | 390
- aminomethyl: C=CS(=O)(=O)CCCN | [CH2]S(=O)(=O)C=C + [CH2]CN | 393